## Calculated conformers (gas phase, atoms numbered as in the SMILES, hydrogens last, machine-learned potential, ±0.1 kcal/mol)

### OB(O)CC[C@@H](Br)C(F)(F)F

conformer: shape | relative energy (kcal/mol)
1: H12-O1-B2-O3 -179°; O1-B2-O3-H13 0°; O1-B2-C4-C5 -176°; B2-C4-C5-C6 62°; C4-C5-C6-Br7 61° | 0.00
2: H12-O1-B2-O3 178°; O1-B2-O3-H13 0°; O1-B2-C4-C5 168°; B2-C4-C5-C6 -57°; C4-C5-C6-Br7 178° | 1.28
3: H12-O1-B2-O3 1°; O1-B2-O3-H13 -180°; O1-B2-C4-C5 -170°; B2-C4-C5-C6 178°; C4-C5-C6-Br7 66° | 1.43
4: H12-O1-B2-O3 -179°; O1-B2-O3-H13 178°; O1-B2-C4-C5 93°; B2-C4-C5-C6 173°; C4-C5-C6-Br7 -65° | 5.10

### Nc1ccc(C=C=C[SiH3])cc1

1: H12-N1-C2-C3 -157°; C4-C5-C6-C7 0° | 0.00
2: H12-N1-C2-C3 -27°; C4-C5-C6-C7 178° | 0.01

### COC(=O)CC(=O)O/N=C\Oc1ccccc1

1: C1-O2-C3-O4 2°; O2-C3-C5-C6 28°; C3-C5-C6-O7 -119°; C5-C6-O8-N9 -2°; C6-O8-N9-C10 -180° | 0.00
2: C1-O2-C3-O4 0°; O2-C3-C5-C6 157°; C3-C5-C6-O7 117°; C5-C6-O8-N9 0°; C6-O8-N9-C10 176° | 0.13
3: C1-O2-C3-O4 0°; O2-C3-C5-C6 160°; C3-C5-C6-O7 116°; C5-C6-O8-N9 -1°; C6-O8-N9-C10 172° | 0.23
4: C1-O2-C3-O4 -1°; O2-C3-C5-C6 172°; C3-C5-C6-O7 104°; C5-C6-O8-N9 178°; C6-O8-N9-C10 -176° | 0.75
5: C1-O2-C3-O4 0°; O2-C3-C5-C6 167°; C3-C5-C6-O7 115°; C5-C6-O8-N9 -2°; C6-O8-N9-C10 164° | 1.02

### CC(=O)CCO[SiH2]O

1: C1-C2-C4-C5 -165°; C2-C4-C5-O6 67°; C4-C5-O6-Si7 -130°; C5-O6-Si7-O8 40°; O6-Si7-O8-H18 31°; hydrogen bond O8-H···O3 1.97 Å | 0.00
2: C1-C2-C4-C5 -74°; C2-C4-C5-O6 -45°; C4-C5-O6-Si7 -71°; C5-O6-Si7-O8 58°; O6-Si7-O8-H18 37°; hydrogen bond O8-H···O3 1.96 Å | 0.67
3: C1-C2-C4-C5 82°; C2-C4-C5-O6 67°; C4-C5-O6-Si7 -108°; C5-O6-Si7-O8 57°; O6-Si7-O8-H18 52°; hydrogen bond O8-H···O3 2.19 Å | 2.32
4: C1-C2-C4-C5 177°; C2-C4-C5-O6 179°; C4-C5-O6-Si7 174°; C5-O6-Si7-O8 63°; O6-Si7-O8-H18 68° | 3.65